**Computed vibrations of C=C[C@@H](CCl)C[C@H](S)C=C, C8H13ClS (gas phase, harmonic)**

Harmonic vibrations (cm^-1): 29, 72, 73, 76, 93, 151, 185, 192, 253, 288, 294, 316, 348, 404, 463, 529, 639, 668, 780, 798, 848, 858, 897, 937, 944, 948, 975, 1019, 1022, 1054, 1072, 1120, 1125, 1159, 1212, 1232, 1262, 1285, 1309, 1320, 1330, 1346, 1364, 1387, 1461, 1463, 1489, 1491, 1690, 1691, 2693, 3021, 3057, 3076, 3079, 3096, 3127, 3143, 3144, 3146, 3152, 3237, 3240
Zero-point energy: 118.9 kcal/mol
Entropy at 298.15 K (vibrations below 60 cm^-1 counted as 60): 471.1 J/(mol K)
Rotational constants (GHz): 1.060, 0.565, 0.466